**Conformers, calculated (isolated molecules, atoms numbered as in the SMILES, hydrogens last, ±0.4 kJ/mol)**

**CC(=O)CC[C@@H](C#N)[N+](=O)[O-]**

conformer,shape,energy above the lowest (kJ/mol)
1,C1-C2-C4-C5 166°; C2-C4-C5-C6 -61°; C4-C5-C6-C7 -175°; C5-C6-N9-O10 97°,0.00
2,C1-C2-C4-C5 -175°; C2-C4-C5-C6 63°; C4-C5-C6-C7 54°; C5-C6-N9-O10 -92°,2.75
3,C1-C2-C4-C5 180°; C2-C4-C5-C6 177°; C4-C5-C6-C7 -60°; C5-C6-N9-O10 -107°,5.64
4,C1-C2-C4-C5 160°; C2-C4-C5-C6 -84°; C4-C5-C6-C7 -60°; C5-C6-N9-O10 93°,6.32
5,C1-C2-C4-C5 -175°; C2-C4-C5-C6 -175°; C4-C5-C6-C7 -177°; C5-C6-N9-O10 110°,9.02

**C=CCC[C@@](N)(C#N)c1ccc(C#N)cc1**

conformer,shape,energy above the lowest (kJ/mol)
1,C1-C2-C3-C4 117°; C2-C3-C4-C5 178°; C3-C4-C5-N6 179°; C4-C5-N6-H24 59°; C4-C5-C9-C10 -105°,0.00
2,C1-C2-C3-C4 -115°; C2-C3-C4-C5 -174°; C3-C4-C5-N6 -60°; C4-C5-N6-H24 -180°; C4-C5-C9-C10 -96°,1.86
3,C1-C2-C3-C4 117°; C2-C3-C4-C5 179°; C3-C4-C5-N6 62°; C4-C5-N6-H24 56°; C4-C5-C9-C10 -78°,4.16
4,C1-C2-C3-C4 131°; C2-C3-C4-C5 -71°; C3-C4-C5-N6 -173°; C4-C5-N6-H24 62°; C4-C5-C9-C10 64°,4.29
5,C1-C2-C3-C4 -1°; C2-C3-C4-C5 -178°; C3-C4-C5-N6 62°; C4-C5-N6-H24 57°; C4-C5-C9-C10 -78°,4.97

**O=C(O)CN[C@@H](CF)C(=O)O**

conformer,shape,energy above the lowest (kJ/mol)
1,O1-C2-O3-H12 0°; O1-C2-C4-N5 12°; C2-C4-N5-C6 -73°; C4-N5-C6-C7 169°; N5-C6-C7-F8 64°,0.00
2,O1-C2-O3-H12 -1°; O1-C2-C4-N5 -17°; C2-C4-N5-C6 173°; C4-N5-C6-C7 -42°; N5-C6-C7-F8 -54°; hydrogen bond O11-H···N5 1.95 Å,4.40
3,O1-C2-O3-H12 -179°; O1-C2-C4-N5 164°; C2-C4-N5-C6 -84°; C4-N5-C6-C7 159°; N5-C6-C7-F8 -64°; hydrogen bond O3-H···N5 1.99 Å,5.51
4,O1-C2-O3-H12 0°; O1-C2-C4-N5 -13°; C2-C4-N5-C6 -83°; C4-N5-C6-C7 56°; N5-C6-C7-F8 -70°,6.17
5,O1-C2-O3-H12 -1°; O1-C2-C4-N5 10°; C2-C4-N5-C6 85°; C4-N5-C6-C7 -54°; N5-C6-C7-F8 70°,7.57

**CC(=O)OC[P@@H]C1CCC1**

conformer,shape,energy above the lowest (kJ/mol)
1,C1-C2-O4-C5 178°; C2-O4-C5-P6 -86°; O4-C5-P6-C7 -46°; C5-P6-C7-C8 -174°,0.00
2,C1-C2-O4-C5 179°; C2-O4-C5-P6 -86°; O4-C5-P6-C7 -49°; C5-P6-C7-C8 -83°,0.10
3,C1-C2-O4-C5 178°; C2-O4-C5-P6 -72°; O4-C5-P6-C7 110°; C5-P6-C7-C8 46°,0.36
4,C1-C2-O4-C5 180°; C2-O4-C5-P6 178°; O4-C5-P6-C7 77°; C5-P6-C7-C8 53°,3.64
5,C1-C2-O4-C5 179°; C2-O4-C5-P6 -85°; O4-C5-P6-C7 -46°; C5-P6-C7-C8 178°,4.69